Calculated bonds broken and formed (isolated molecules, 298.15 K, bond dissociation enthalpies in kJ/mol, ±2 kJ/mol)

CC(C)(O)CS + Cl → CC(C)(O)C(S)Cl + [H][H]: ΔH 71 kJ/mol
  broken: C-H in CC(C)(O)CS 401, Cl-H in Cl 431
  formed: C-Cl in CC(C)(O)C(S)Cl 326, H-H in [H][H] 435

CN=C(CCl)OC + Cl → CCl + CN=C(O)CCl: ΔH -16 kJ/mol
  broken: C-O in CN=C(CCl)OC 301, Cl-H in Cl 431
  formed: C-Cl in CCl 350, O-H in CN=C(O)CCl 398

CC(N)(O)S(C)(=O)=O + C → CCC(N)(O)S(C)(=O)=O + [H][H]: ΔH 55 kJ/mol
  broken: C-H in CC(N)(O)S(C)(=O)=O 429, C-H in C 438
  formed: C-C in CCC(N)(O)S(C)(=O)=O 377, H-H in [H][H] 435

C=CCC=NCOC + C → CCC=NCOC + C=C: ΔH 19 kJ/mol
  broken: C-C in C=CCC=NCOC 373, C-H in C 438
  formed: C-C in CCC=NCOC 330, C-H in C=C 462

C=CCCC(C=C)CN + [H][H] → CN + C=CCCCC=C: ΔH -26 kJ/mol
  broken: C-C in C=CCCC(C=C)CN 286, H-H in [H][H] 435
  formed: C-H in CN 388, C-H in C=CCCCC=C 359

CC(C)(C)CC#CCN + ClCl → CC(C)(Cl)CC#CCN + CCl: ΔH -96 kJ/mol
  broken: C-C in CC(C)(C)CC#CCN 372, Cl-Cl in ClCl 242
  formed: C-Cl in CC(C)(Cl)CC#CCN 360, C-Cl in CCl 350